Enthalpies of homolysis of CN(c1ccc(NN)c2nc(C#N)[nH]c12)C1CCCSC1Cl (computed, gas phase, 298.15 K, some bonds left out, machine-learned potential, ±0.7 kcal/mol):

bond: radicals formed, enthalpy of homolysis (kcal/mol)
N-N: CN(c1ccc([NH])c2nc(C#N)[nH]c12)C1CCCSC1Cl + [NH2] (amino radical), 51.8
C-N: C[N]c1ccc(NN)c2nc(C#N)[nH]c12 + ClC1[CH]CCCS1, 61.5
C-N: [CH3] (methyl radical) + N#Cc1nc2c(NN)ccc([N]C3CCCSC3Cl)c2[nH]1, 61.7
N-H: CN(c1ccc(NN)c2c1[N]C(C#N)=N2)C1CCCSC1Cl + [H] (hydrogen atom), 76.7
N-H: CN(c1ccc([N]N)c2nc(C#N)[nH]c12)C1CCCSC1Cl + [H] (hydrogen atom), 77.1
C-Cl: CN(c1ccc(NN)c2nc(C#N)[nH]c12)C1[CH]SCCC1 + [Cl] (chlorine atom), 77.7
N-H: CN(c1ccc(N[NH])c2nc(C#N)[nH]c12)C1CCCSC1Cl + [H] (hydrogen atom), 78.9
C-N: CN(c1cc[c]c2nc(C#N)[nH]c12)C1CCCSC1Cl + [NH]N, 88.1
C-H: [CH2]N(c1ccc(NN)c2nc(C#N)[nH]c12)C1CCCSC1Cl + [H] (hydrogen atom), 92.7
C-H: CN(c1ccc(NN)c2nc(C#N)[nH]c12)C1CCCS[C]1Cl + [H] (hydrogen atom), 92.9
C-H: CN(c1ccc(NN)c2nc(C#N)[nH]c12)C1CC[CH]SC1Cl + [H] (hydrogen atom), 94.7
C-N: C[N]C1CCCSC1Cl + N#Cc1nc2c(NN)cc[c]c2[nH]1, 97.7
C-H: CN(c1ccc(NN)c2nc(C#N)[nH]c12)C1C[CH]CSC1Cl + [H] (hydrogen atom), 98.3
C-H: CN(c1ccc(NN)c2nc(C#N)[nH]c12)C1[CH]CCSC1Cl + [H] (hydrogen atom), 100.1
C-H: CN(c1[c]cc(NN)c2nc(C#N)[nH]c12)C1CCCSC1Cl + [H] (hydrogen atom), 112.5
C-H: CN(c1c[c]c(NN)c2nc(C#N)[nH]c12)C1CCCSC1Cl + [H] (hydrogen atom), 114.8
C-C: CN(c1ccc(NN)c2n[c][nH]c12)C1CCCSC1Cl + [C]#N, 134.2